Reaction thermochemistry, calculated (gas phase, 298.15 K, ±0.6 to 1.2 kcal/mol)

reaction,type,heat of reaction (kcal/mol),Gibbs energy of reaction (kcal/mol)
CCc1c(C(C)=O)c(N)cc(Cl)c1C(=O)Nc1cnccc1F + ClCl -> CCc1c(C(=O)CCl)c(N)cc(Cl)c1C(=O)Nc1cnccc1F + Cl,chlorination of a saturated carbon,-24.1,-23.6
CCc1c(C(C)=O)c(N)cc(Cl)c1C(=O)Nc1cnccc1F + ClCl -> CCc1c(C(C)=O)c(N)cc(Cl)c1C(=O)Nc1cnc(Cl)cc1F + Cl,chlorination of the aromatic ring,-29.9,-29.1
CCc1c(C(C)=O)c(N)cc(Cl)c1C(=O)Nc1cnccc1F + C -> CCc1c(C)c(Cl)cc(N)c1C(C)=O + O=CNc1cnccc1F,exchange of groups with methane,7.5,3.6
CCc1c(C(C)=O)c(N)cc(Cl)c1C(=O)Nc1cnccc1F + C -> CC + CC(=O)c1c(N)cc(Cl)c(C(=O)Nc2cnccc2F)c1C,exchange of groups with methane,1.9,0.8
O=CCSSCOC(F)(F)F + [H][H] -> OCCSSCOC(F)(F)F,hydrogenation of the C=O bond,-19.9,-10.8
O=CCSSCOC(F)(F)F + CO -> COC(O)CSSCOC(F)(F)F,addition of methanol to the carbonyl group,-13.3,0.0
O=CCSSCOC(F)(F)F + CN -> CN=CCSSCOC(F)(F)F + O,imine formation with methylamine,-6.1,-4.2
O=CCSSCOC(F)(F)F + ClCl -> O=CCSSC(Cl)OC(F)(F)F + Cl,chlorination of a saturated carbon,-26.3,-25.6
NCc1ccc(Cl)s1 + ClCl -> NCc1sc(Cl)cc1Cl + Cl,chlorination of the aromatic ring,-28.2,-27.6
NCc1ccc(Cl)s1 + O[N+](=O)[O-] -> NCc1cc([N+](=O)[O-])c(Cl)s1 + O,nitration of the aromatic ring with nitric acid,-26.0,-24.3
NCc1ccc(Cl)s1 + C -> CN + Cc1ccc(Cl)s1,exchange of groups with methane,4.0,2.0
NCc1ccc(Cl)s1 + ClCl -> NCc1cc(Cl)c(Cl)s1 + Cl,chlorination of the aromatic ring,-27.0,-26.5
CC(=O)Nc1cccc(OCCO)c1 + C -> CC + O=CNc1cccc(OCCO)c1,exchange of groups with methane,8.6,8.5
CC(=O)Nc1cccc(OCCO)c1 + O[N+](=O)[O-] -> CC(=O)Nc1ccc([N+](=O)[O-])c(OCCO)c1 + O,nitration of the aromatic ring with nitric acid,-27.6,-25.8
CC(=O)Nc1cccc(OCCO)c1 + ClCl -> CC(=O)Nc1cc(Cl)cc(OCCO)c1 + Cl,chlorination of the aromatic ring,-29.8,-29.3
CC(=O)Nc1cccc(OCCO)c1 + O[N+](=O)[O-] -> CC(=O)Nc1cc(OCCO)ccc1[N+](=O)[O-] + O,nitration of the aromatic ring with nitric acid,-33.0,-30.9
CC(C)(C)Oc1[nH]c(C=O)c2nnc(CN)nc12 + NO -> CC(C)(C)Oc1[nH]c(C=NO)c2nnc(CN)nc12 + O,oxime formation,-13.2,-11.7
CC(C)(C)Oc1[nH]c(C=O)c2nnc(CN)nc12 + C -> CN + Cc1nnc2c(C=O)[nH]c(OC(C)(C)C)c2n1,exchange of groups with methane,4.1,1.9
CC(C)(C)Oc1[nH]c(C=O)c2nnc(CN)nc12 + [H][H] -> CC(C)(C)Oc1[nH]c(CO)c2nnc(CN)nc12,hydrogenation of the C=O bond,-11.0,-2.9
CC(C)(C)Oc1[nH]c(C=O)c2nnc(CN)nc12 + ClCl -> CC(C)(C)Oc1[nH]c(C=O)c2nnc(C(N)Cl)nc12 + Cl,chlorination of a saturated carbon,-33.9,-32.7
COC(C[N+](=O)[O-])=NCCC(C)=O + [H][H] -> COC(C[N+](=O)[O-])=NCCC(C)O,hydrogenation of the C=O bond,-11.6,-2.8
COC(C[N+](=O)[O-])=NCCC(C)=O + ClCl -> COC(C[N+](=O)[O-])=NCCC(=O)CCl + Cl,chlorination of a saturated carbon,-24.9,-23.2
COC(C[N+](=O)[O-])=NCCC(C)=O + C#N -> COC(C[N+](=O)[O-])=NCCC(C)(O)C#N,addition of hydrogen cyanide to the carbonyl group,-11.8,0.7
COC(C[N+](=O)[O-])=NCCC(C)=O + CN -> CN=C(C)CCN=C(C[N+](=O)[O-])OC + O,imine formation with methylamine,-0.5,0.8